Conformers, computed (gas phase, atoms numbered as in the SMILES, hydrogens last, machine-learned potential, ±0.4 kJ/mol):

C=Cc1ccc(S)nn1

| conformer | shape | relative energy (kJ/mol) |
| --- | --- | --- |
| 1 | C1-C2-C3-C4 0°; C5-C6-S7-H15 -180° | 0.0 |
| 2 | C1-C2-C3-C4 -179°; C5-C6-S7-H15 179° | 1.3 |

COc1cc(CO)ccc1OC(C)=O

| conformer | shape | relative energy (kJ/mol) |
| --- | --- | --- |
| 1 | C1-O2-C3-C4 5°; C4-C5-C6-O7 -50°; C5-C6-O7-H21 -55°; C9-C10-O11-C12 -111°; C10-O11-C12-C13 -173° | 0.0 |
| 2 | C1-O2-C3-C4 6°; C4-C5-C6-O7 48°; C5-C6-O7-H21 56°; C9-C10-O11-C12 -113°; C10-O11-C12-C13 -172° | 0.5 |
| 3 | C1-O2-C3-C4 4°; C4-C5-C6-O7 -13°; C5-C6-O7-H21 177°; C9-C10-O11-C12 -111°; C10-O11-C12-C13 -174° | 5.0 |

C=C[C@H](NC(C)=O)OC/C=C/S(C)(=O)=O

| conformer | shape | relative energy (kJ/mol) |
| --- | --- | --- |
| 1 | C1-C2-C3-N4 -123°; C2-C3-N4-C5 147°; C3-N4-C5-C6 173°; C2-C3-O8-C9 -77°; C3-O8-C9-C10 -80° | 0.0 |
| 2 | C1-C2-C3-N4 -113°; C2-C3-N4-C5 130°; C3-N4-C5-C6 -179°; C2-C3-O8-C9 -171°; C3-O8-C9-C10 66° | 3.1 |
| 3 | C1-C2-C3-N4 122°; C2-C3-N4-C5 143°; C3-N4-C5-C6 179°; C2-C3-O8-C9 -153°; C3-O8-C9-C10 84° | 4.0 |
| 4 | C1-C2-C3-N4 -112°; C2-C3-N4-C5 139°; C3-N4-C5-C6 -174°; C2-C3-O8-C9 -171°; C3-O8-C9-C10 178° | 4.7 |

C=C[C@H](NC(C)=O)OC/C=C\S(C)(=O)=O

| conformer | shape | relative energy (kJ/mol) |
| --- | --- | --- |
| 1 | C1-C2-C3-N4 -110°; C2-C3-N4-C5 140°; C3-N4-C5-C6 178°; C2-C3-O8-C9 -168°; C3-O8-C9-C10 -89° | 0.0 |
| 2 | C1-C2-C3-N4 115°; C2-C3-N4-C5 159°; C3-N4-C5-C6 170°; C2-C3-O8-C9 -89°; C3-O8-C9-C10 -78° | 4.4 |
| 3 | C1-C2-C3-N4 115°; C2-C3-N4-C5 158°; C3-N4-C5-C6 172°; C2-C3-O8-C9 -89°; C3-O8-C9-C10 -75° | 5.0 |
| 4 | C1-C2-C3-N4 -128°; C2-C3-N4-C5 154°; C3-N4-C5-C6 175°; C2-C3-O8-C9 72°; C3-O8-C9-C10 90°; hydrogen bond N4-H···O15 2.07 Å | 9.3 |
| 5 | C1-C2-C3-N4 -135°; C2-C3-N4-C5 167°; C3-N4-C5-C6 -18°; C2-C3-O8-C9 66°; C3-O8-C9-C10 87°; hydrogen bond N4-H···O14 2.18 Å | 14.7 |

C[Si](C)(C)c1nncnc1C#C[C@H]1CC[C@H]2c3ncncc3[C@H]2C1

| conformer | shape | relative energy (kJ/mol) |
| --- | --- | --- |
| 1 | C1-Si2-C5-N6 -2° | 0.0 |
| 2 | C1-Si2-C5-N6 -119° | 7.4 |
| 3 | C1-Si2-C5-N6 4° | 7.6 |
| 4 | C1-Si2-C5-N6 1° | 8.4 |
| 5 | C1-Si2-C5-N6 1° | 8.8 |

C[Si](C)(C)c1nncnc1C#C[C@H]1CC[C@@H]2c3ncncc3[C@H]2C1

| conformer | shape | relative energy (kJ/mol) |
| --- | --- | --- |
| 1 | C1-Si2-C5-N6 -117°; C12 on C13 equatorial; C17 on C16 equatorial; C22 on C23 equatorial | 0.0 |
| 2 | C1-Si2-C5-N6 1°; C12 on C13 equatorial; C17 on C16 equatorial; C22 on C23 equatorial | 0.6 |
| 3 | C1-Si2-C5-N6 0°; C12 on C13 equatorial; C17 on C16 equatorial; C22 on C23 equatorial | 1.2 |
| 4 | C1-Si2-C5-N6 167°; C12 on C13 equatorial; C17 on C16 equatorial; C22 on C23 equatorial | 5.5 |